Conformers, computed (gas phase, atoms numbered as in the SMILES, hydrogens last, ±0.1 kcal/mol)

NC(=O)[SiH2]Cc1ccccc1

conformer,shape,energy above the lowest (kcal/mol)
1,H12-N1-C2-O3 -4°; N1-C2-Si4-C5 -129°; C2-Si4-C5-C6 63°; Si4-C5-C6-C7 92°,0.00
2,H12-N1-C2-O3 0°; N1-C2-Si4-C5 -132°; C2-Si4-C5-C6 -177°; Si4-C5-C6-C7 89°,1.33

Fc1cc(S)n[nH]1

conformer,shape,energy above the lowest (kcal/mol)
1,C3-C4-S5-H9 -179°,0.00
2,C3-C4-S5-H9 0°,0.90

NC(=O)c1cccc(C(=O)CC=O)c1

conformer,shape,energy above the lowest (kcal/mol)
1,H15-N1-C2-O3 -7°; N1-C2-C4-C5 -163°; C7-C8-C9-O10 5°; C8-C9-C11-C12 -76°; C9-C11-C12-O13 108°,0.00
2,H15-N1-C2-O3 8°; N1-C2-C4-C5 165°; C7-C8-C9-O10 171°; C8-C9-C11-C12 82°; C9-C11-C12-O13 -116°,1.09
3,H15-N1-C2-O3 -165°; N1-C2-C4-C5 -166°; C7-C8-C9-O10 177°; C8-C9-C11-C12 -179°; C9-C11-C12-O13 -128°,1.51
4,H15-N1-C2-O3 9°; N1-C2-C4-C5 -20°; C7-C8-C9-O10 0°; C8-C9-C11-C12 -180°; C9-C11-C12-O13 125°,1.60

CS[C@]1(C)C[C@H](S(N)(=O)=O)CC[C@]1(NC(C)=O)SC

conformer,shape,energy above the lowest (kcal/mol)
1,C1-S2-C3-C4 46°; C5-C6-S7-N8 -62°; C6-S7-N8-H29 -117°; C12-C13-N14-C15 -35°; C13-N14-C15-C16 -174°; S2 on C3 equatorial; C4 on C3 axial; S7 on C6 equatorial; N14 on C13 equatorial; S18 on C13 axial,0.00
2,C1-S2-C3-C4 149°; C5-C6-S7-N8 175°; C6-S7-N8-H29 118°; C12-C13-N14-C15 33°; C13-N14-C15-C16 175°; S2 on C3 equatorial; C4 on C3 axial; S7 on C6 equatorial; N14 on C13 equatorial; S18 on C13 axial,0.25
3,C1-S2-C3-C4 42°; C5-C6-S7-N8 -63°; C6-S7-N8-H29 117°; C12-C13-N14-C15 -51°; C13-N14-C15-C16 -174°; S2 on C3 equatorial; C4 on C3 axial; S7 on C6 equatorial; N14 on C13 equatorial; S18 on C13 axial,0.62
4,C1-S2-C3-C4 -38°; C5-C6-S7-N8 -63°; C6-S7-N8-H29 115°; C12-C13-N14-C15 35°; C13-N14-C15-C16 -175°; S2 on C3 equatorial; C4 on C3 axial; S7 on C6 equatorial; N14 on C13 equatorial; S18 on C13 axial,1.22
5,C1-S2-C3-C4 41°; C5-C6-S7-N8 -64°; C6-S7-N8-H29 68°; C12-C13-N14-C15 -51°; C13-N14-C15-C16 -175°; S2 on C3 equatorial; C4 on C3 axial; S7 on C6 equatorial; N14 on C13 equatorial; S18 on C13 axial,1.61

CS[C@]1(C)C[C@@H](S(N)(=O)=O)CC[C@]1(NC(C)=O)SC

conformer,shape,energy above the lowest (kcal/mol)
1,C1-S2-C3-C4 78°; C5-C6-S7-N8 63°; C6-S7-N8-H29 113°; C12-C13-N14-C15 -51°; C13-N14-C15-C16 -175°; S2 on C3 axial; C4 on C3 equatorial; S7 on C6 equatorial; N14 on C13 axial; S18 on C13 equatorial,0.00
2,C1-S2-C3-C4 -29°; C5-C6-S7-N8 -64°; C6-S7-N8-H29 70°; C12-C13-N14-C15 -62°; C13-N14-C15-C16 -171°; S2 on C3 axial; C4 on C3 equatorial; S7 on C6 equatorial; N14 on C13 axial; S18 on C13 equatorial,0.58
3,C1-S2-C3-C4 -33°; C5-C6-S7-N8 -61°; C6-S7-N8-H29 -113°; C12-C13-N14-C15 -161°; C13-N14-C15-C16 178°; S2 on C3 axial; C4 on C3 equatorial; S7 on C6 equatorial; N14 on C13 axial; S18 on C13 equatorial,0.73
4,C1-S2-C3-C4 41°; C5-C6-S7-N8 -155°; C6-S7-N8-H29 -131°; C12-C13-N14-C15 -52°; C13-N14-C15-C16 -176°; S2 on C3 equatorial; C4 on C3 axial; S7 on C6 axial; N14 on C13 equatorial; S18 on C13 axial,0.97
5,C1-S2-C3-C4 45°; C5-C6-S7-N8 -157°; C6-S7-N8-H29 -128°; C12-C13-N14-C15 30°; C13-N14-C15-C16 176°; S2 on C3 equatorial; C4 on C3 axial; S7 on C6 axial; N14 on C13 equatorial; S18 on C13 axial,1.39

CS[C@]1(NC(C)=O)CC[C@@H](S(N)(=O)=O)C[C@@]1(C)SC

conformer,shape,energy above the lowest (kcal/mol)
1,C1-S2-C3-N4 50°; S2-C3-N4-C5 -90°; C3-N4-C5-C6 174°; C9-C10-S11-N12 -175°; C10-S11-N12-H32 -117°; S2 on C3 equatorial; N4 on C3 axial; S11 on C10 equatorial; C17 on C16 axial; S18 on C16 equatorial,0.00
2,C1-S2-C3-N4 50°; S2-C3-N4-C5 -91°; C3-N4-C5-C6 176°; C9-C10-S11-N12 61°; C10-S11-N12-H32 124°; S2 on C3 equatorial; N4 on C3 axial; S11 on C10 equatorial; C17 on C16 axial; S18 on C16 equatorial,0.60
3,C1-S2-C3-N4 -20°; S2-C3-N4-C5 -69°; C3-N4-C5-C6 172°; C9-C10-S11-N12 63°; C10-S11-N12-H32 -114°; S2 on C3 equatorial; N4 on C3 axial; S11 on C10 equatorial; C17 on C16 axial; S18 on C16 equatorial,1.05
4,C1-S2-C3-N4 -18°; S2-C3-N4-C5 -68°; C3-N4-C5-C6 172°; C9-C10-S11-N12 -60°; C10-S11-N12-H32 115°; S2 on C3 equatorial; N4 on C3 axial; S11 on C10 equatorial; C17 on C16 axial; S18 on C16 equatorial,1.11
5,C1-S2-C3-N4 -19°; S2-C3-N4-C5 -67°; C3-N4-C5-C6 174°; C9-C10-S11-N12 -174°; C10-S11-N12-H32 -121°; S2 on C3 equatorial; N4 on C3 axial; S11 on C10 equatorial; C17 on C16 axial; S18 on C16 equatorial,2.32